## Computed conformers (isolated molecules, atoms numbered as in the SMILES, hydrogens last, ±0.1 kcal/mol)

### C=CCC/C=C\N

| conformer | shape | ΔE (kcal/mol) |
| --- | --- | --- |
| 1 | C1-C2-C3-C4 115°; C2-C3-C4-C5 62°; C3-C4-C5-C6 -95°; C5-C6-N7-H17 28° | 0.00 |
| 2 | C1-C2-C3-C4 120°; C2-C3-C4-C5 67°; C3-C4-C5-C6 -95°; C5-C6-N7-H17 -15° | 0.22 |
| 3 | C1-C2-C3-C4 -109°; C2-C3-C4-C5 72°; C3-C4-C5-C6 -98°; C5-C6-N7-H17 30° | 0.76 |
| 4 | C1-C2-C3-C4 -119°; C2-C3-C4-C5 -177°; C3-C4-C5-C6 -110°; C5-C6-N7-H17 153° | 0.88 |
| 5 | C1-C2-C3-C4 116°; C2-C3-C4-C5 -179°; C3-C4-C5-C6 -115°; C5-C6-N7-H17 -152° | 0.98 |

### C=CCC/C=C/Oc1ccccc1

| conformer | shape | ΔE (kcal/mol) |
| --- | --- | --- |
| 1 | C1-C2-C3-C4 111°; C2-C3-C4-C5 -70°; C3-C4-C5-C6 110°; C5-C6-O7-C8 139°; C6-O7-C8-C9 157° | 0.00 |
| 2 | C1-C2-C3-C4 -114°; C2-C3-C4-C5 69°; C3-C4-C5-C6 -111°; C5-C6-O7-C8 -141°; C6-O7-C8-C9 26° | 0.02 |
| 3 | C1-C2-C3-C4 -118°; C2-C3-C4-C5 -64°; C3-C4-C5-C6 118°; C5-C6-O7-C8 148°; C6-O7-C8-C9 158° | 0.12 |
| 4 | C1-C2-C3-C4 119°; C2-C3-C4-C5 -68°; C3-C4-C5-C6 114°; C5-C6-O7-C8 -148°; C6-O7-C8-C9 27° | 0.57 |
| 5 | C1-C2-C3-C4 -122°; C2-C3-C4-C5 62°; C3-C4-C5-C6 -119°; C5-C6-O7-C8 -14°; C6-O7-C8-C9 -63° | 0.92 |

### C=CCC/C=C\Oc1ccccc1

| conformer | shape | ΔE (kcal/mol) |
| --- | --- | --- |
| 1 | C1-C2-C3-C4 -119°; C2-C3-C4-C5 66°; C3-C4-C5-C6 -100°; C5-C6-O7-C8 143°; C6-O7-C8-C9 -27° | 0.00 |
| 2 | C1-C2-C3-C4 -120°; C2-C3-C4-C5 -180°; C3-C4-C5-C6 95°; C5-C6-O7-C8 152°; C6-O7-C8-C9 -29° | 0.60 |
| 3 | C1-C2-C3-C4 -119°; C2-C3-C4-C5 -176°; C3-C4-C5-C6 -120°; C5-C6-O7-C8 149°; C6-O7-C8-C9 155° | 0.61 |
| 4 | C1-C2-C3-C4 120°; C2-C3-C4-C5 177°; C3-C4-C5-C6 112°; C5-C6-O7-C8 144°; C6-O7-C8-C9 158° | 0.66 |
| 5 | C1-C2-C3-C4 -124°; C2-C3-C4-C5 -67°; C3-C4-C5-C6 108°; C5-C6-O7-C8 152°; C6-O7-C8-C9 155° | 0.67 |

### C=CCC/C=C\c1ccc(N)cc1

| conformer | shape | ΔE (kcal/mol) |
| --- | --- | --- |
| 1 | C1-C2-C3-C4 120°; C2-C3-C4-C5 64°; C3-C4-C5-C6 -119°; C5-C6-C7-C8 40°; C9-C10-N11-H25 -28° | 0.00 |
| 2 | C1-C2-C3-C4 118°; C2-C3-C4-C5 176°; C3-C4-C5-C6 136°; C5-C6-C7-C8 -145°; C9-C10-N11-H25 157° | 0.14 |
| 3 | C1-C2-C3-C4 -121°; C2-C3-C4-C5 66°; C3-C4-C5-C6 141°; C5-C6-C7-C8 -147°; C9-C10-N11-H25 28° | 0.16 |
| 4 | C1-C2-C3-C4 5°; C2-C3-C4-C5 72°; C3-C4-C5-C6 -132°; C5-C6-C7-C8 138°; C9-C10-N11-H25 -156° | 0.27 |
| 5 | C1-C2-C3-C4 -120°; C2-C3-C4-C5 65°; C3-C4-C5-C6 -140°; C5-C6-C7-C8 -36°; C9-C10-N11-H25 28° | 0.31 |

### C=CCC/C=C\c1ccc([N+](=O)[O-])cc1

| conformer | shape | ΔE (kcal/mol) |
| --- | --- | --- |
| 1 | C1-C2-C3-C4 -120°; C2-C3-C4-C5 -178°; C3-C4-C5-C6 -108°; C5-C6-C7-C8 -143°; C9-C10-N11-O12 180° | 0.00 |
| 2 | C1-C2-C3-C4 6°; C2-C3-C4-C5 71°; C3-C4-C5-C6 -133°; C5-C6-C7-C8 -43°; C9-C10-N11-O12 -2° | 0.37 |
| 3 | C1-C2-C3-C4 -120°; C2-C3-C4-C5 -67°; C3-C4-C5-C6 129°; C5-C6-C7-C8 42°; C9-C10-N11-O12 177° | 0.38 |
| 4 | C1-C2-C3-C4 -119°; C2-C3-C4-C5 69°; C3-C4-C5-C6 -108°; C5-C6-C7-C8 -52°; C9-C10-N11-O12 -178° | 0.51 |

### C=CCN(C)C

| conformer | shape | ΔE (kcal/mol) |
| --- | --- | --- |
| 1 | C1-C2-C3-N4 126°; C2-C3-N4-C5 168° | 0.00 |
| 2 | C1-C2-C3-N4 14°; C2-C3-N4-C5 76° | 0.88 |
| 3 | C1-C2-C3-N4 -116°; C2-C3-N4-C5 174° | 1.87 |
| 4 | C1-C2-C3-N4 0°; C2-C3-N4-C5 68° | 4.20 |